Isomers (calculated, gas phase, 298.15 K)

**C4H6N2 (±0.007 eV)**

isomer	enthalpy above the lowest of these (eV)
N#C/C=C/CN	0.000
N#C/C=C\CN	0.015

**C7H13N (±0.008 eV)**

isomer	enthalpy above the lowest of these (eV)
C=C(/C=C/CN)CC	0.000
C=C(/C=C\CN)CC	0.149

**C5H6F4O2 (±0.02 eV)**

isomer	enthalpy above the lowest of these (eV)
CC(=O)O[C@H](F)CC(F)(F)F	0.000
O=C(CF)C[C@H](O)C(F)(F)F	0.850
O=C[C@H](CCF)OC(F)(F)F	1.074
O=C[C@H](CF)COC(F)(F)F	1.101

**C9H11ClFN5O6S (±0.014 eV)**

isomer	enthalpy above the lowest of these (eV)
CC(C)O/N=C(/[C@H](F)S[C@@](O)(C(N)=O)c1nonc1Cl)[N+](=O)[O-]	0.000
CC(C)O/N=C(/[C@H](F)S[C@](O)(C(N)=O)c1nonc1Cl)[N+](=O)[O-]	0.004
CC(C)O/N=C(\[C@H](F)S[C@](O)(C(N)=O)c1nonc1Cl)[N+](=O)[O-]	0.055
CC(C)O/N=C(\[C@H](F)S[C@@](O)(C(N)=O)c1nonc1Cl)[N+](=O)[O-]	0.105

**C6H6FNO (±0.008 eV)**

isomer	enthalpy above the lowest of these (eV)
C=CO[C@H](C#N)/C=C\F	0.000
C=CO[C@H](C#N)/C=C/F	0.014

**C3H6NO2P (±0.014 eV)**

isomer	enthalpy above the lowest of these (eV)
NC(=O)C[P@H]C=O	0.000
NC(=O)[P@H]CC=O	0.054